Calculated positions (Å) and forces (kcal/mol/Å, ±0.2), distorted molecules. Atoms in the order of the SMILES, hydrogens last

NCC1=CCC1:

Energy above the relaxed shape: 40.0 kcal/mol

N1: at (-1.645, 1.588, -0.599); force (15.1, 99.6, -8.6)
C2: at (-1.560, 0.213, -0.458); force (-31.9, -52.1, 54.9)
C3: at (-0.279, -0.222, 0.200); force (-16.2, 99.8, -235.8)
C4: at (0.157, -0.979, 1.045); force (-0.1, -127.8, 227.4)
C5: at (1.599, -0.968, 0.816); force (42.6, -5.9, 0.4)
C6: at (1.267, -0.129, -0.459); force (-61.7, -30.3, 2.6)
H7: at (-1.029, 1.884, -1.388); force (-15.7, 0.6, 27.7)
H8: at (-1.414, 2.169, 0.265); force (-5.9, -31.6, -39.7)
H9: at (-1.832, -0.206, -1.456); force (19.4, -6.0, 18.9)
H10: at (-2.415, -0.120, 0.241); force (23.4, 5.5, -21.4)
H11: at (-0.497, -1.333, 1.918); force (28.3, -4.9, -23.2)
H12: at (2.115, -1.943, 0.714); force (-11.9, 8.7, -10.6)
H13: at (2.249, -0.436, 1.527); force (-12.3, 2.0, 0.2)
H14: at (1.516, 0.897, -0.411); force (24.3, 18.6, -11.9)
H15: at (1.353, -0.700, -1.422); force (2.6, 23.8, 19.2)

N[C@@H]1CCCC1=O:

Energy above the relaxed shape: 4.2 kcal/mol

N1: at (0.007, -0.913, -2.038); force (5.5, 27.9, -9.8)
C2: at (-0.370, -0.188, -0.842); force (0.3, -9.9, 13.6)
C3: at (0.535, 0.967, -0.391); force (-31.0, 10.5, -8.8)
C4: at (0.177, 1.129, 1.109); force (64.7, -4.3, -16.8)
C5: at (0.093, -0.309, 1.564); force (2.1, -1.0, 45.2)
C6: at (-0.304, -1.107, 0.391); force (-20.1, -10.2, -36.8)
O7: at (-0.573, -2.285, 0.328); force (5.2, 1.3, 7.9)
H8: at (-0.369, -0.436, -2.855); force (4.7, -7.0, 5.2)
H9: at (-0.337, -1.853, -2.038); force (-6.8, -9.9, 6.2)
H10: at (-1.420, 0.156, -0.862); force (2.7, 2.1, 1.1)
H11: at (1.537, 0.651, -0.556); force (22.6, -4.7, 2.6)
H12: at (0.367, 1.870, -0.979); force (0.9, 0.2, 2.4)
H13: at (0.961, 1.714, 1.646); force (-14.4, -11.2, -8.1)
H14: at (-0.726, 1.632, 1.222); force (-38.1, 18.8, 3.3)
H15: at (1.073, -0.687, 1.896); force (-6.2, 2.8, -0.5)
H16: at (-0.613, -0.433, 2.401); force (7.8, -5.5, -6.7)

O=C[C@@H]1CC[C@@H]1[SiH3]:

Energy above the relaxed shape: 166.9 kcal/mol

O1: at (2.019, 1.391, 0.840); force (-11.8, -22.2, 22.9)
C2: at (1.065, 1.069, 1.553); force (-39.2, -4.7, -358.5)
C3: at (-0.421, 0.699, 0.621); force (47.3, 18.8, 419.0)
C4: at (-0.762, -0.938, 1.255); force (-36.1, 123.1, -117.6)
C5: at (-1.416, -0.764, -0.344); force (302.7, -76.9, 33.7)
C6: at (-0.492, 0.696, -0.656); force (38.3, -173.2, -199.4)
Si7: at (1.073, 0.022, -1.743); force (17.9, 5.8, 96.8)
H8: at (1.116, 1.266, 2.431); force (-0.6, 33.6, 261.1)
H9: at (-1.183, 1.280, 1.263); force (21.1, -11.1, -29.7)
H10: at (0.130, -1.399, 1.200); force (63.9, -44.7, -6.4)
H11: at (-1.257, -1.066, 2.168); force (-29.0, 2.3, 19.0)
H12: at (-2.292, -0.619, -0.303); force (-272.9, 51.6, 6.0)
H13: at (-1.134, -1.758, -0.713); force (-5.2, 16.9, -26.9)
H14: at (-1.114, 1.241, -1.205); force (-50.4, 68.0, -44.3)
H15: at (1.960, 1.072, -2.170); force (7.4, 11.6, -6.3)
H16: at (1.962, -1.045, -0.901); force (-28.1, 29.1, -20.6)
H17: at (0.566, -0.656, -2.811); force (-25.5, -27.8, -48.7)

Nc1ccc(-c2cccc(-c3cccs3)c2)cc1:

Energy above the relaxed shape: 12.2 kcal/mol

N1: at (-2.866, 3.941, 3.024); force (-10.8, 33.8, 6.8)
C2: at (-2.041, 2.993, 2.467); force (-2.4, -23.3, -21.7)
C3: at (-0.693, 2.906, 2.780); force (9.6, -4.0, 9.3)
C4: at (0.083, 1.868, 2.257); force (14.4, 32.2, 26.8)
C5: at (-0.415, 0.947, 1.396); force (17.7, -45.5, -32.5)
C6: at (0.440, -0.159, 0.783); force (-10.7, 42.9, 68.5)
C7: at (1.439, -0.727, 1.601); force (1.0, -11.2, -48.0)
C8: at (2.249, -1.703, 0.998); force (15.3, -11.1, 47.2)
C9: at (2.045, -2.171, -0.295); force (1.1, 24.7, 15.4)
C10: at (1.069, -1.526, -1.056); force (-5.3, -25.6, -21.4)
C11: at (0.882, -2.009, -2.442); force (-49.0, 30.5, 30.8)
C12: at (1.776, -2.498, -3.297); force (56.1, -10.5, -9.0)
C13: at (1.261, -2.784, -4.563); force (1.4, -25.7, -43.1)
C14: at (-0.077, -2.554, -4.652); force (14.3, 8.6, 19.1)
S15: at (-0.696, -1.912, -3.213); force (9.8, 1.9, 18.7)
C16: at (0.239, -0.542, -0.499); force (22.3, -25.4, -23.4)
C17: at (-1.744, 1.039, 1.060); force (-53.9, -15.8, -25.5)
C18: at (-2.577, 2.018, 1.579); force (-1.8, 18.8, 10.2)
H19: at (-2.373, 4.777, 3.357); force (-9.8, -14.9, -5.5)
H20: at (-3.669, 4.200, 2.450); force (11.2, -4.3, 8.1)
H21: at (-0.212, 3.596, 3.484); force (-8.6, -3.2, -7.9)
H22: at (1.116, 1.863, 2.566); force (5.3, -4.2, -2.9)
H23: at (1.570, -0.383, 2.608); force (2.7, -1.8, 6.2)
H24: at (3.021, -2.178, 1.654); force (-15.1, 9.1, -19.2)
H25: at (2.687, -2.955, -0.667); force (-4.4, -0.5, -5.6)
H26: at (2.838, -2.607, -3.044); force (-12.0, 0.9, -2.3)
H27: at (1.814, -3.229, -5.416); force (-6.2, 10.8, 19.5)
H28: at (-0.734, -2.695, -5.445); force (-17.5, -6.5, -29.7)
H29: at (-0.494, -0.071, -1.107); force (-10.8, 7.4, -8.7)
H30: at (-2.227, 0.294, 0.368); force (17.2, 17.7, 17.6)
H31: at (-3.653, 2.092, 1.324); force (19.0, -5.8, 2.2)